# Computed isomers (gas phase, 298.15 K)

## C6H10N2O (±0.8 kJ/mol)

isomer: enthalpy above the lowest of these (kJ/mol)
NC(=O)/C=C\[C@H]1C[C@H]1N: 8
NC(=O)/C=C/[C@H]1C[C@@H]1N: 0
NC(=O)/C=C\[C@H]1C[C@@H]1N: 9
NC(=O)/C=C/[C@H]1C[C@H]1N: 4

## C10H15N (±0.9 kJ/mol)

CC[C@H]1C=CCC[C@@H]1CC#N: 0
CC[C@H]1C=CCC[C@H]1CC#N: 2

## C9H14O (±0.8 kJ/mol)

C1C[C@H]2C[C@@H]3OC[C@@H]3C[C@H]12: 25
C1C[C@@H]2C[C@H]3CO[C@H]3C[C@H]12: 0
C1C[C@H]2C[C@@H]3OC[C@H]3C[C@H]12: 72
C1C[C@H]2C[C@H]3OC[C@@H]3C[C@H]12: 64

## C11H17N5O3S (±1.3 kJ/mol)

NS(=O)(=O)[C@H]1C[C@H](/C=N/c2cnncn2)C[C@@H]1CCO: 0
NS(=O)(=O)[C@H]1C[C@H](/C=N\c2cnncn2)C[C@@H]1CCO: 18
NS(=O)(=O)[C@H]1C[C@@H](/C=N\c2cnncn2)C[C@H]1CCO: 19
NS(=O)(=O)[C@H]1C[C@H](/C=N/c2cnncn2)C[C@H]1CCO: 9

## C6H9BrF3NO2 (±1 kJ/mol)

CO[C@H]1NC[C@H](Br)[C@H]1OC(F)(F)F: 5
CO[C@H]1NC[C@@H](Br)[C@@H]1OC(F)(F)F: 0
CO[C@H]1NC[C@H](Br)[C@@H]1OC(F)(F)F: 1
CO[C@H]1NC[C@@H](Br)[C@H]1OC(F)(F)F: 16

## C9H9BrS (±2 kJ/mol)

BrC1=CCC[C@H]1c1cccs1: 29
C#C[C@H](Br)CCc1cccs1: 151
CC#C[C@H](Br)Cc1cccs1: 137
Br[C@H]1CCC=C1c1cccs1: 0
SC/C=C/c1cccc(Br)c1: 14
C#CCC[C@H](Br)c1cccs1: 143